Reaction thermochemistry (computed, gas phase, 298.15 K, from a machine-learned potential, ±0.8 kcal/mol)

reaction	type	heat of reaction (kcal/mol)
C=CC=CC=Cc1ccc(N)cc1 + C=C (ethylene) ⇌ C=CC1C=CC(c2ccc(N)cc2)CC1	Diels-Alder reaction with ethylene	-30.2